A molecule relaxed and distorted, computed positions (Å). Atoms in the order of the SMILES, hydrogens last

C#CCCC#CC

0.239 eV higher:
atom,x (Å),y (Å),z (Å)
C1,3.173,-2.165,-1.139
C2,2.408,-1.321,-0.873
C3,1.358,-0.264,-0.542
C4,0.067,-0.883,-0.011
C5,-0.892,0.095,0.327
C6,-1.680,0.980,0.611
C7,-2.677,2.025,0.947
H8,3.855,-2.923,-1.433
H9,1.188,0.342,-1.434
H10,1.797,0.358,0.240
H11,0.323,-1.502,0.884
H12,-0.302,-1.600,-0.761
H13,-2.210,3.008,0.907
H14,-3.066,1.863,1.982
H15,-3.491,2.004,0.239

Relaxed:
atom,x (Å),y (Å),z (Å)
C1,3.180,-2.168,-1.147
C2,2.389,-1.301,-0.875
C3,1.402,-0.281,-0.530
C4,0.098,-0.906,-0.012
C5,-0.889,0.114,0.335
C6,-1.682,0.979,0.613
C7,-2.656,2.012,0.956
H8,3.885,-2.924,-1.390
H9,1.187,0.333,-1.405
H10,1.811,0.384,0.231
H11,0.319,-1.523,0.858
H12,-0.307,-1.571,-0.776
H13,-2.200,2.999,0.915
H14,-3.042,1.857,1.962
H15,-3.495,1.996,0.264